Distorted molecules, computed positions (bohr) and forces (hartree/bohr, ±0.00018). Atoms in the order of the SMILES, hydrogens last

C=CCC1=C[C@H]1C(=C)C

Energy above the relaxed shape: 0.1220 hartree

21
positions, forces
C -2.865 -3.278 -6.353 0.0125 -0.0220 0.0208
C -1.315 -2.811 -4.478 0.0694 0.0630 0.0123
C -1.243 -0.102 -3.198 0.0384 -0.0734 0.0777
C -1.311 -0.758 0.006 0.0164 0.0654 -0.1359
C -1.200 -2.273 1.792 -0.0049 0.0426 0.0223
C -0.869 0.594 2.382 -0.0233 -0.0076 0.0325
C 1.573 1.430 3.362 0.0717 -0.0144 -0.0456
C 3.861 0.168 2.662 -0.0120 0.0689 0.0513
C 1.682 4.024 4.629 0.0338 -0.0082 -0.1723
H -4.272 -1.933 -6.486 -0.0373 0.0149 -0.0195
H -2.697 -5.080 -7.205 -0.0091 -0.0082 -0.0190
H 0.605 -3.720 -4.332 -0.0291 -0.0030 0.0071
H 0.574 0.976 -3.447 -0.0218 -0.0129 -0.0017
H -2.869 0.974 -3.335 -0.0308 0.0230 -0.0163
H -1.338 -4.026 2.387 -0.0034 -0.0782 0.0344
H -2.448 1.693 3.212 0.0046 -0.0110 -0.0048
H 5.733 1.237 3.515 -0.0465 -0.0382 -0.0290
H 3.925 -1.596 1.597 0.0022 0.0070 0.0061
H 0.630 3.964 6.013 -0.0975 -0.0044 0.1547
H 3.571 4.324 4.959 0.0388 0.0218 0.0133
H 0.663 5.549 3.408 0.0278 -0.0251 0.0116

C[Si](C)(C)[C@](N)(O)Cc1ccc(Cl)cc1

Energy above the relaxed shape: 0.0190 hartree

33
positions, forces
C 3.368 2.330 5.151 -0.0078 -0.0399 -0.0161
Si 1.752 1.871 2.003 0.0036 -0.0124 0.0051
C 3.847 -0.036 -0.116 0.0173 -0.0033 0.0105
C 1.074 5.008 0.633 -0.0259 -0.0152 -0.0202
C -1.327 0.008 2.625 0.0177 -0.0017 -0.0001
N -2.434 1.152 4.841 -0.0255 0.0051 -0.0604
O -0.635 -2.618 3.207 -0.0110 0.0129 0.0150
C -3.319 -0.021 0.504 0.0123 0.0108 -0.0003
C -2.410 -1.243 -1.926 -0.0080 -0.0144 0.0148
C -1.685 0.193 -3.978 -0.0101 0.0184 0.0226
C -0.854 -0.942 -6.130 0.0146 0.0108 -0.0586
C -0.765 -3.507 -6.361 0.0037 -0.0336 0.0199
Cl 0.393 -5.004 -9.098 -0.0070 0.0091 0.0117
C -1.463 -5.052 -4.242 0.0155 -0.0025 -0.0569
C -2.300 -3.947 -2.125 -0.0144 0.0380 0.0363
H 3.589 0.495 6.128 -0.0031 0.0074 -0.0038
H 5.212 3.050 4.905 0.0216 0.0112 -0.0042
H 2.328 3.555 6.305 -0.0151 0.0195 0.0191
H 4.509 -1.809 0.775 -0.0082 0.0057 -0.0033
H 5.623 0.980 -0.488 -0.0052 0.0019 -0.0003
H 3.001 -0.455 -1.920 -0.0034 -0.0031 -0.0062
H 2.751 6.091 0.630 0.0181 0.0159 0.0000
H 0.381 4.847 -1.370 0.0052 0.0038 0.0202
H -0.362 5.896 1.811 -0.0003 0.0042 -0.0027
H -1.377 1.007 6.288 0.0397 -0.0050 0.0476
H -4.020 0.237 5.210 -0.0220 -0.0081 0.0078
H 0.283 -3.296 1.825 0.0071 -0.0033 -0.0110
H -4.915 -1.055 1.298 -0.0049 0.0012 -0.0034
H -3.812 1.980 0.156 -0.0035 -0.0109 0.0003
H -1.782 2.258 -3.943 -0.0008 -0.0085 0.0032
H -0.342 0.215 -7.811 -0.0030 -0.0095 0.0165
H -1.389 -7.064 -4.486 0.0005 -0.0052 0.0020
H -2.941 -5.040 -0.504 0.0022 0.0005 -0.0051

FC(F)/C=C/[SiH3]

Energy above the relaxed shape: 0.0165 hartree

12
positions, forces
F -0.529 -5.441 1.393 0.0098 0.0001 -0.0061
C 0.255 -3.180 2.257 -0.0535 0.0260 0.0124
F -0.920 -2.997 4.655 0.0152 0.0035 -0.0228
C -0.724 -1.005 0.572 0.0514 -0.0117 0.0175
C 0.928 0.710 -0.397 -0.0613 -0.0322 0.0087
Si -0.234 3.190 -2.418 0.0265 0.0559 -0.0024
H 2.232 -3.046 2.555 0.0193 -0.0080 0.0014
H -2.693 -0.959 0.366 -0.0251 0.0023 -0.0062
H 2.804 0.411 0.020 0.0428 -0.0024 0.0068
H 0.693 5.786 -1.220 -0.0110 -0.0249 -0.0117
H -2.954 3.325 -2.659 -0.0095 -0.0054 0.0001
H 1.044 3.139 -4.921 -0.0046 -0.0032 0.0022

CC#CCC(=O)O/N=C\C1CC1

Energy above the relaxed shape: 0.2578 hartree

23
positions, forces
C 0.360 -10.839 -1.760 0.1112 -0.0350 0.0022
C 0.337 -8.297 -0.809 -0.0137 -0.0343 -0.0318
C 0.352 -6.148 -0.191 -0.0055 0.0689 0.0344
C 0.271 -3.496 0.812 0.0935 -0.0361 -0.0670
C 1.118 -1.502 -1.559 -0.2106 0.0366 0.4979
O 1.845 -1.828 -3.323 0.1704 -0.0566 -0.4081
O 0.138 0.784 -0.165 0.0406 -0.0218 -0.0701
N 0.940 2.742 -2.004 -0.0290 0.0265 0.0556
C 0.273 4.803 -0.847 0.1540 -0.0207 -0.3262
C -0.766 5.480 1.106 -0.0675 -0.0589 0.2625
C -2.204 7.631 1.340 -0.1938 0.0763 -0.0425
C 0.158 7.840 2.338 0.1022 0.0612 0.0964
H 2.265 -11.218 -3.133 -0.0509 0.0185 0.0305
H -1.078 -11.813 -2.723 -0.0286 0.0028 -0.0056
H 1.084 -11.988 -0.117 -0.0173 0.0015 -0.0146
H 1.525 -3.279 2.442 0.0000 0.0022 -0.0074
H -1.454 -2.913 1.264 -0.0746 0.0198 0.0194
H 0.854 6.620 -2.461 -0.0168 -0.0482 0.0491
H -1.154 3.898 2.640 0.0054 0.0314 -0.0372
H -2.889 8.654 -0.440 0.0195 -0.0142 0.0247
H -4.025 7.295 2.515 0.0382 0.0139 -0.0127
H 1.725 8.992 1.291 -0.0341 -0.0250 0.0238
H 0.213 7.969 4.712 0.0074 -0.0088 -0.0732